Calculated positions (Å) and forces (kcal/mol/Å, ±0.2), distorted molecules. Atoms in the order of the SMILES, hydrogens last

## COc1ccc(N[C@@H]([SiH3])C(=O)O)cc1

Energy above the relaxed shape: 127.0 kcal/mol

{"atoms": ["C", "O", "C", "C", "C", "C", "N", "C", "Si", "C", "O", "O", "C", "C", "H", "H", "H", "H", "H", "H", "H", "H", "H", "H", "H", "H", "H"],
 "positions": [[-3.902, -2.425, 1.276], [-3.639, -1.106, 0.902], [-2.523, -0.583, 0.5], [-1.496, -1.283, 0.418], [-0.156, -0.728, -0.062], [-0.062, 0.6, -0.383], [0.826, 1.319, -0.968], [2.199, 0.533, -0.742], [3.338, 1.623, -1.861], [2.717, 0.626, 0.646], [2.205, 1.3, 1.552], [3.467, -0.483, 0.787], [-1.472, 1.399, -0.391], [-2.515, 0.688, 0.195], [-4.95, -2.649, 1.66], [-3.14, -2.579, 2.163], [-3.594, -3.125, 0.464], [-1.272, -2.431, 0.588], [0.694, -1.448, -0.371], [0.904, 2.323, -0.612], [2.263, -0.356, -1.313], [3.188, 3.074, -1.488], [4.805, 1.355, -1.458], [3.262, 1.314, -3.28], [3.764, -0.312, 1.765], [-1.339, 2.364, -0.528], [-3.537, 1.435, 0.363]],
 "forces": [[64.5, -24.7, 41.8], [-136.0, 9.1, 19.7], [-85.4, -45.4, 35.0], [271.9, -143.5, -41.6], [-15.6, -27.4, -7.2], [-214.4, -8.3, 25.7], [167.0, 35.3, -18.8], [-7.0, 130.8, -48.5], [40.0, 8.0, 29.4], [-92.1, -33.3, 11.9], [54.2, -21.0, -43.5], [39.9, 39.9, 93.0], [58.4, -188.7, 69.7], [-58.6, 239.9, -48.8], [31.0, 23.6, -19.9], [-36.1, -11.4, -31.2], [-10.9, 7.0, 12.0], [-35.5, 56.5, -1.7], [-36.3, 25.8, 25.7], [0.0, -46.0, -12.3], [-10.0, -28.3, 7.2], [-7.6, -11.1, -7.9], [-21.4, 0.4, -6.4], [-8.9, 0.1, -6.6], [-7.1, -28.0, -49.6], [-6.2, 102.8, -17.9], [62.4, -62.3, -9.2]]}

## CC(=O)OCOC(=S)CF

Energy above the relaxed shape: 9.4 kcal/mol

{"atoms": ["C", "C", "O", "O", "C", "O", "C", "S", "C", "F", "H", "H", "H", "H", "H", "H", "H"],
 "positions": [[1.472, -1.717, 2.432], [0.358, -1.269, 1.487], [-0.297, -1.947, 0.78], [0.191, 0.077, 1.52], [-0.782, 0.595, 0.675], [-0.148, 0.731, -0.63], [-0.925, 1.112, -1.653], [-2.41, 1.692, -1.534], [-0.095, 1.118, -2.894], [-0.739, 1.545, -3.929], [1.164, -1.375, 3.461], [2.358, -1.189, 2.141], [1.547, -2.738, 2.403], [-1.676, -0.043, 0.642], [-1.049, 1.621, 0.985], [0.857, 1.613, -2.74], [0.148, 0.055, -3.061]],
 "forces": [[-45.8, 71.1, 16.8], [25.2, 10.0, 20.2], [-19.7, -32.7, -21.2], [7.5, 18.4, 10.7], [-5.6, 16.9, -12.5], [-11.2, -18.0, 7.2], [21.8, 20.7, 21.1], [-23.5, 0.6, -0.6], [32.8, -61.6, 41.9], [-33.9, 34.7, -58.6], [11.5, -8.2, -22.7], [13.0, 1.1, 0.5], [8.5, -54.6, -3.3], [9.8, 4.0, -7.4], [5.4, -15.0, 3.9], [0.4, 10.3, 2.8], [3.9, 2.2, 1.2]]}

## O/C(=C/C(F)(F)F)CC(F)(F)F

Energy above the relaxed shape: 6.7 kcal/mol

{"atoms": ["O", "C", "C", "C", "F", "F", "F", "C", "C", "F", "F", "F", "H", "H", "H", "H"],
 "positions": [[0.702, 1.967, -0.458], [0.074, 0.767, -0.41], [-1.217, 0.72, -0.748], [-2.015, -0.533, -0.788], [-2.043, -1.179, 0.39], [-3.278, -0.269, -1.123], [-1.549, -1.427, -1.683], [0.912, -0.424, -0.05], [1.478, -0.357, 1.348], [0.608, -0.252, 2.2], [2.301, 0.708, 1.491], [2.199, -1.442, 1.622], [1.539, 1.922, 0.011], [-1.733, 1.627, -1.019], [0.34, -1.343, -0.122], [1.758, -0.495, -0.735]],
 "forces": [[-0.7, 0.5, 0.1], [1.7, -0.4, 0.2], [-0.8, 0.3, 0.1], [0.7, 0.0, -1.2], [-0.1, -0.6, 0.9], [-0.3, 0.0, 0.0], [-0.2, 0.4, 0.3], [6.6, -1.2, -8.1], [68.8, -8.6, -80.9], [-101.9, 11.6, 98.5], [13.9, 8.8, -4.9], [12.9, -10.4, -3.7], [0.5, -0.5, 0.1], [-0.2, 0.0, -0.2], [0.1, 0.1, 0.3], [-1.0, -0.1, -1.5]]}